Computed positions (nm), relaxed molecules. Atoms in the order of the SMILES, hydrogens last

BrCOCC1CC1

atom x y z
Br1 -0.2445 0.0302 -0.1861
C2 -0.2168 0.0124 0.0102
O3 -0.1562 -0.1048 0.0451
C4 -0.0197 -0.1181 0.0050
C5 0.0712 -0.0136 0.0620
C6 0.0986 0.1126 -0.0156
C7 0.2039 0.0062 -0.0057
H8 -0.1597 0.1010 0.0359
H9 -0.3166 0.0132 0.0518
H10 -0.0144 -0.1166 -0.1043
H11 0.0086 -0.2172 0.0397
H12 0.0702 -0.0056 0.1698
H13 0.1135 0.2038 0.0400
H14 0.0482 0.1242 -0.1105
H15 0.2898 0.0250 0.0567
H16 0.2238 -0.0528 -0.0940

Angles: Br1–C2–O3 113°, C2–O3–C4 116°, O3–C4–C5 114°, C4–C5–C6 120°, C4–C5–C7 117°, C6–C5–C7 60°, C5–C6–C7 60°, C5–C7–C6 60°

O=C(OCF)OCC1CCC1

atom x y z
O1 0.0761 0.1041 -0.2583
C2 0.0850 0.0102 -0.1843
O3 0.1514 -0.1046 -0.2106
C4 0.2222 -0.1047 -0.3311
F5 0.3435 -0.0449 -0.3123
O6 0.0315 -0.0017 -0.0639
C7 -0.0436 0.1135 -0.0206
C8 -0.0998 0.0834 0.1155
C9 -0.1842 -0.0441 0.1369
C10 -0.1206 -0.0560 0.2773
C11 -0.0059 0.0349 0.2282
H12 0.2388 -0.2088 -0.3561
H13 0.1686 -0.0496 -0.4077
H14 -0.1224 0.1329 -0.0934
H15 0.0233 0.1995 -0.0187
H16 -0.1556 0.1712 0.1485
H17 -0.2923 -0.0353 0.1298
H18 -0.1498 -0.1242 0.0716
H19 -0.0948 -0.1555 0.3129
H20 -0.1813 -0.0058 0.3525
H21 0.0339 0.1095 0.2967
H22 0.0760 -0.0239 0.1870

Angles: O1–C2–O3 126°, O1–C2–O6 127°, O3–C2–O6 107°, C2–O3–C4 115°, O3–C4–F5 109°, C2–O6–C7 114°, O6–C7–C8 108°, C7–C8–C9 120°, C7–C8–C11 120°, C9–C8–C11 88°, C8–C9–C10 88°, C9–C10–C11 88°, C8–C11–C10 88°

CC(C)(C)[C@@H](COC(F)(F)F)N=O

atom x y z
C1 -0.1606 -0.1150 0.0772
C2 -0.0498 -0.0162 0.1136
C3 -0.1069 0.1254 0.1202
C4 0.0067 -0.0548 0.2504
C5 0.0631 -0.0276 0.0087
C6 0.0262 0.0277 -0.1271
O7 0.1305 -0.0136 -0.2168
C8 0.1180 0.0315 -0.3422
F9 0.1193 0.1651 -0.3491
F10 0.2187 -0.0150 -0.4136
F11 0.0037 -0.0084 -0.3995
N12 0.1799 0.0531 0.0549
O13 0.2776 -0.0132 0.0789
H14 -0.2379 -0.1127 0.1540
H15 -0.1221 -0.2168 0.0711
H16 -0.2082 -0.0906 -0.0177
H17 -0.1801 0.1314 0.2006
H18 -0.0287 0.1988 0.1397
H19 -0.1576 0.1529 0.0276
H20 -0.0743 -0.0589 0.3233
H21 0.0546 -0.1528 0.2470
H22 0.0800 0.0176 0.2856
H23 0.0951 -0.1316 -0.0005
H24 -0.0689 -0.0123 -0.1616
H25 0.0219 0.1365 -0.1245

Angles: C1–C2–C3 110°, C1–C2–C4 109°, C1–C2–C5 109°, C3–C2–C4 109°, C3–C2–C5 112°, C4–C2–C5 109°, C2–C5–C6 114°, C2–C5–N12 109°, C6–C5–N12 106°, C5–C6–O7 106°, C6–O7–C8 115°, O7–C8–F9 113°, O7–C8–F10 108°, O7–C8–F11 112°, F9–C8–F10 108°, F9–C8–F11 106°, F10–C8–F11 108°, C5–N12–O13 113°

C#CC[C@@H](C=O)/C=C\F

atom x y z
C1 -0.1182 -0.2063 0.1749
C2 -0.0674 -0.0978 0.1618
C3 -0.0074 0.0340 0.1422
C4 0.0475 0.0535 0.0005
C5 0.1730 -0.0290 -0.0224
O6 0.2333 -0.0860 0.0649
C7 -0.0534 0.0247 -0.1065
C8 -0.0707 0.0990 -0.2149
F9 0.0020 0.2100 -0.2367
H10 -0.1614 -0.3023 0.1885
H11 -0.0822 0.1107 0.1621
H12 0.0740 0.0469 0.2134
H13 0.0801 0.1575 -0.0104
H14 0.2079 -0.0318 -0.1272
H15 -0.1152 -0.0634 -0.0964
H16 -0.1419 0.0802 -0.2936

Angles: C1–C2–C3 178°, C2–C3–C4 113°, C3–C4–C5 111°, C3–C4–C7 113°, C5–C4–C7 110°, C4–C5–O6 124°, C4–C7–C8 124°, C7–C8–F9 122°

CC(N)=C=O

atom x y z
C1 0.0402 -0.0780 0.0975
C2 -0.0060 0.0033 -0.0195
N3 -0.0261 0.1447 -0.0024
C4 -0.0294 -0.0513 -0.1372
O5 -0.0514 -0.0973 -0.2423
H6 0.0502 -0.1833 0.0712
H7 0.1369 -0.0423 0.1329
H8 -0.0308 -0.0696 0.1797
H9 -0.1207 0.1734 -0.0218
H10 0.0371 0.2004 -0.0579

Angles: C1–C2–N3 119°, C1–C2–C4 122°, N3–C2–C4 119°, C2–C4–O5 179°

FCC1=CCC[C@@H]1OC(F)(F)F

atom x y z
F1 0.2376 0.1795 -0.0461
C2 0.2208 0.0701 0.0386
C3 0.0764 0.0501 0.0662
C4 0.0164 0.0455 0.1852
C5 -0.1299 0.0133 0.1746
C6 -0.1577 0.0294 0.0242
C7 -0.0211 0.0200 -0.0440
O8 0.0080 -0.1159 -0.0881
C9 -0.0143 -0.1397 -0.2176
F10 0.0081 -0.2678 -0.2414
F11 -0.1401 -0.1115 -0.2547
F12 0.0655 -0.0680 -0.2977
H13 0.2631 -0.0165 -0.0124
H14 0.2764 0.0895 0.1300
H15 0.0672 0.0600 0.2796
H16 -0.1915 0.0798 0.2350
H17 -0.1489 -0.0883 0.2095
H18 -0.2270 -0.0440 -0.0159
H19 -0.1986 0.1285 0.0049
H20 -0.0106 0.0863 -0.1298

Angles: F1–C2–C3 110°, C2–C3–C4 127°, C2–C3–C7 121°, C4–C3–C7 111°, C3–C4–C5 113°, C4–C5–C6 103°, C5–C6–C7 106°, C3–C7–C6 104°, C3–C7–O8 106°, C6–C7–O8 112°, C7–O8–C9 115°, O8–C9–F10 109°, O8–C9–F11 113°, O8–C9–F12 113°, F10–C9–F11 108°, F10–C9–F12 108°, F11–C9–F12 106°

O=C(O)C(O)(O)CBr

atom x y z
O1 0.0536 0.0521 -0.2041
C2 -0.0158 0.0502 -0.1058
O3 -0.1433 0.0874 -0.1021
C4 0.0376 0.0080 0.0319
O5 0.1659 -0.0411 0.0155
O6 0.0383 0.1214 0.1156
C7 -0.0518 -0.0932 0.1011
Br8 -0.0850 -0.2458 -0.0127
H9 -0.1682 0.1140 -0.1916
H10 0.1888 -0.0295 -0.0776
H11 0.1286 0.1542 0.1146
H12 -0.1476 -0.0490 0.1254
H13 -0.0012 -0.1289 0.1900

Angles: O1–C2–O3 125°, O1–C2–C4 122°, O3–C2–C4 113°, C2–C4–O5 108°, C2–C4–O6 108°, C2–C4–C7 113°, O5–C4–O6 111°, O5–C4–C7 111°, O6–C4–C7 106°, C4–C7–Br8 111°

CC(=O)C=C=COC(F)(F)F

atom x y z
C1 -0.0756 0.1436 0.1543
C2 -0.0338 0.2093 0.0258
O3 -0.0681 0.3216 -0.0048
C4 0.0530 0.1322 -0.0680
C5 0.0981 0.0119 -0.0418
C6 0.1454 -0.1059 -0.0112
O7 0.0862 -0.2287 -0.0370
C8 -0.0349 -0.2300 -0.0975
F9 -0.0712 -0.3560 -0.1099
F10 -0.0319 -0.1742 -0.2181
F11 -0.1275 -0.1660 -0.0260
H12 -0.1314 0.0525 0.1331
H13 -0.1367 0.2127 0.2113
H14 0.0123 0.1149 0.2121
H15 0.0766 0.1821 -0.1613
H16 0.2396 -0.1202 0.0391

Angles: C1–C2–O3 123°, C1–C2–C4 118°, O3–C2–C4 119°, C2–C4–C5 123°, C4–C5–C6 178°, C5–C6–O7 127°, C6–O7–C8 118°, O7–C8–F9 107°, O7–C8–F10 112°, O7–C8–F11 112°, F9–C8–F10 109°, F9–C8–F11 109°, F10–C8–F11 107°